Reaction enthalpies from bond strengths (calculated, gas phase, 298.15 K, bond dissociation enthalpies in kJ/mol, ±2 kJ/mol)

NCC1CC(F)CCC1=O + hydrogen sulfide, S → O=C1CCC(F)CC1S + methylamine, CN
Broken: C-C in NCC1CC(F)CCC1=O 318.9, S-H in hydrogen sulfide, S 380.5
Formed: C-S in O=C1CCC(F)CC1S 276.9, C-H in methylamine, CN 387.8
ΔH = 699.4 - 664.7 = 34.7 kJ/mol

C=COC(C=CS(C)(=O)=O)c1ccc(F)cc1 + ammonia, N → CS(N)(=O)=O + C=COC(C=C)c1ccc(F)cc1
Broken: S-C in C=COC(C=CS(C)(=O)=O)c1ccc(F)cc1 343.1, N-H in ammonia, N 448.6
Formed: S-N in CS(N)(=O)=O 328.2, C-H in C=COC(C=C)c1ccc(F)cc1 466.9
ΔH = 791.7 - 795.1 = -3.4 kJ/mol